Conformers, computed (isolated molecules, atoms numbered as in the SMILES, hydrogens last, machine-learned potential, ±0.4 kJ/mol)

C#CN1C[C@@H]1[N+](=O)[O-]:

conformer,shape,energy above the lowest (kJ/mol)
1,C4-C5-N6-O7 -28°,0.00
2,C4-C5-N6-O7 -20°,7.30

O=C(O)C/C=C/C=C/c1ccc(Cl)cc1:

conformer,shape,energy above the lowest (kJ/mol)
1,O1-C2-O3-H16 0°; O1-C2-C4-C5 9°; C2-C4-C5-C6 131°; C5-C6-C7-C8 -179°; C7-C8-C9-C10 -177°,0.00
2,O1-C2-O3-H16 0°; O1-C2-C4-C5 127°; C2-C4-C5-C6 -120°; C5-C6-C7-C8 178°; C7-C8-C9-C10 170°,1.51
3,O1-C2-O3-H16 1°; O1-C2-C4-C5 25°; C2-C4-C5-C6 -6°; C5-C6-C7-C8 179°; C7-C8-C9-C10 172°,6.99

O=C(O)C/C=C/C=C\c1ccc(Cl)cc1:

conformer,shape,energy above the lowest (kJ/mol)
1,O1-C2-O3-H16 1°; O1-C2-C4-C5 11°; C2-C4-C5-C6 131°; C5-C6-C7-C8 177°; C7-C8-C9-C10 140°,0.00
2,O1-C2-O3-H16 -1°; O1-C2-C4-C5 -13°; C2-C4-C5-C6 -127°; C5-C6-C7-C8 176°; C7-C8-C9-C10 -41°,0.07
3,O1-C2-O3-H16 1°; O1-C2-C4-C5 -118°; C2-C4-C5-C6 114°; C5-C6-C7-C8 174°; C7-C8-C9-C10 143°,1.08
4,O1-C2-O3-H16 1°; O1-C2-C4-C5 -121°; C2-C4-C5-C6 120°; C5-C6-C7-C8 177°; C7-C8-C9-C10 141°,1.16
5,O1-C2-O3-H16 1°; O1-C2-C4-C5 -124°; C2-C4-C5-C6 116°; C5-C6-C7-C8 -176°; C7-C8-C9-C10 -141°,1.71

O=C(O)C/C=C\C=C/c1ccc(Cl)cc1:

conformer,shape,energy above the lowest (kJ/mol)
1,O1-C2-O3-H16 0°; O1-C2-C4-C5 -9°; C2-C4-C5-C6 -149°; C5-C6-C7-C8 171°; C7-C8-C9-C10 -39°,0.00
2,O1-C2-O3-H16 0°; O1-C2-C4-C5 -10°; C2-C4-C5-C6 -152°; C5-C6-C7-C8 -170°; C7-C8-C9-C10 37°,0.31
3,O1-C2-O3-H16 1°; O1-C2-C4-C5 -101°; C2-C4-C5-C6 86°; C5-C6-C7-C8 172°; C7-C8-C9-C10 142°,0.62
4,O1-C2-O3-H16 1°; O1-C2-C4-C5 -117°; C2-C4-C5-C6 111°; C5-C6-C7-C8 -172°; C7-C8-C9-C10 40°,1.88
5,O1-C2-O3-H16 1°; O1-C2-C4-C5 -20°; C2-C4-C5-C6 -121°; C5-C6-C7-C8 53°; C7-C8-C9-C10 33°,2.20

O=C(O)C/C=C\C=C\c1ccc(Cl)cc1:

conformer,shape,energy above the lowest (kJ/mol)
1,O1-C2-O3-H16 2°; O1-C2-C4-C5 -102°; C2-C4-C5-C6 76°; C5-C6-C7-C8 180°; C7-C8-C9-C10 169°,0.00
2,O1-C2-O3-H16 -2°; O1-C2-C4-C5 99°; C2-C4-C5-C6 -78°; C5-C6-C7-C8 -178°; C7-C8-C9-C10 -164°,0.11
3,O1-C2-O3-H16 1°; O1-C2-C4-C5 14°; C2-C4-C5-C6 143°; C5-C6-C7-C8 180°; C7-C8-C9-C10 -5°,1.43
4,O1-C2-O3-H16 2°; O1-C2-C4-C5 -92°; C2-C4-C5-C6 -95°; C5-C6-C7-C8 -177°; C7-C8-C9-C10 4°,2.40

Cc1nc2c([nH]1)CC[C@@H]2Cl:

conformer,shape,energy above the lowest (kJ/mol)
1,differs in other angles,0.00
2,differs in other angles,5.34